## Reaction enthalpies from bond strengths (calculated, isolated molecules, 298.15 K, bond dissociation enthalpies in kJ/mol, ±3 kJ/mol)

NC(C(=O)NCC(F)(F)F)c1ccccc1 + OO -> OC(F)(F)F + NC(C(=O)NCO)c1ccccc1; broken C-C in NC(C(=O)NCC(F)(F)F)c1ccccc1 388.4, O-O in OO 209.5; formed C-O in OC(F)(F)F 479.6, C-O in NC(C(=O)NCO)c1ccccc1 386.6; ΔH 597.9 - 866.2 = -268.3 kJ/mol